Computed reaction energies (gas phase, 298.15 K, ±0.8 kcal/mol):

reaction: heat of reaction (kcal/mol) | ΔG (kcal/mol)
CCC(=O)Nc1cccc(C)c1 + O[N+](=O)[O-] → CCC(=O)Nc1cc(C)cc([N+](=O)[O-])c1 + O: -31.1 | -29.6
CCC(=O)Nc1cccc(C)c1 + ClCl → CCC(=O)Nc1ccc(Cl)c(C)c1 + Cl: -30.0 | -28.8
CCC(=O)Nc1cccc(C)c1 + O[N+](=O)[O-] → CCC(=O)Nc1ccc([N+](=O)[O-])c(C)c1 + O: -29.5 | -27.0
CCC(=O)Nc1cccc(C)c1 + ClCl → CCC(=O)Nc1cc(C)ccc1Cl + Cl: -30.5 | -29.9